Computed acidities (gas phase, 298.15 K, machine-learned potential, ±0.02 eV)

NN1CCN(CO)CC1:

| ion formed | atom | deprotonation enthalpy (eV) |
| --- | --- | --- |
| NN1CCN(C[O-])CC1 | O | 15.980 |
| [NH-]N1CCN(CO)CC1 | N | 16.834 |

NN1CCN(F)CC1:

| ion formed | atom | deprotonation enthalpy (eV) |
| --- | --- | --- |
| [NH-]N1CCN(F)CC1 | N | 16.635 |

NN1CCN(S)CC1:

| ion formed | atom | deprotonation enthalpy (eV) |
| --- | --- | --- |
| NN1CCN([S-])CC1 | S | 15.233 |
| [NH-]N1CCN(S)CC1 | N | 16.758 |

NN1CCN([N+](=O)[O-])CC1:

| ion formed | atom | deprotonation enthalpy (eV) |
| --- | --- | --- |
| [NH-]N1CCN([N+](=O)[O-])CC1 | N | 16.407 |

NN1CCNCC1:

| ion formed | atom | deprotonation enthalpy (eV) |
| --- | --- | --- |
| NN1CC[N-]CC1 | N | 16.788 |
| [NH-]N1CCNCC1 | N | 16.913 |

O=C(O)N1CCN(Br)CC1:

| ion formed | atom | deprotonation enthalpy (eV) |
| --- | --- | --- |
| O=C([O-])N1CCN(Br)CC1 | O | 14.679 |